One bond to hydrogen stretched or pressed, calculated positions (Å) and forces (eV/Å, ±0.009). Atoms in the order of the SMILES, hydrogens last

molecule,bond,relaxed length (Å),length (Å),"force on H, away from its neighbour (eV/Å)",energy above the relaxed shape (eV)
CC(=O)NCO/C=C/c1ccco1,C7–H20,1.079,1.296,-4.274,0.564
CC#CC[C@H](O)[C@H](O)c1ccc(C(F)(F)F)cc1,C4–H22,1.091,1.309,-3.914,0.526

CC(=O)NCO/C=C/c1ccco1

{"atoms": ["C", "C", "O", "N", "C", "O", "C", "C", "C", "C", "C", "C", "O", "H", "H", "H", "H", "H", "H", "H", "H", "H", "H", "H"],
 "positions": [[0.765, 3.317, -0.852], [1.395, 2.11, -0.208], [1.366, 1.928, 0.996], [1.982, 1.228, -1.07], [2.549, -0.025, -0.661], [1.892, -1.127, -1.254], [0.67, -1.475, -0.765], [0.015, -0.917, 0.26], [-1.277, -1.392, 0.699], [-2.098, -0.973, 1.702], [-3.249, -1.822, 1.665], [-3.043, -2.688, 0.645], [-1.846, -2.443, 0.042], [1.023, 4.196, -0.27], [1.069, 3.457, -1.887], [-0.316, 3.193, -0.816], [1.964, 1.432, -2.053], [2.513, -0.065, 0.425], [3.575, -0.107, -1.009], [0.18, -2.472, -1.433], [0.414, -0.08, 0.816], [-1.897, -0.16, 2.377], [-4.111, -1.789, 2.307], [-3.617, -3.497, 0.234]],
 "forces": [[0.013, -0.027, -0.011], [0.001, -0.019, -0.004], [-0.002, 0.002, -0.003], [-0.003, 0.004, 0.014], [0.03, 0.067, 0.027], [-0.22, -0.221, -0.064], [-1.254, -2.919, -2.084], [-0.147, -0.202, -0.092], [0.006, -0.024, -0.026], [0.01, 0.031, 0.018], [-0.053, -0.009, 0.011], [-0.004, 0.017, 0.017], [-0.006, -0.004, 0.0], [0.001, 0.022, 0.012], [-0.001, 0.004, -0.001], [-0.01, 0.003, -0.001], [-0.003, 0.003, -0.003], [0.001, 0.001, 0.007], [-0.029, -0.012, 0.003], [1.601, 3.288, 2.212], [0.047, 0.013, -0.023], [-0.002, -0.008, -0.001], [0.02, -0.001, -0.009], [0.002, -0.006, 0.001]]}

CC#CC[C@H](O)[C@H](O)c1ccc(C(F)(F)F)cc1

{"atoms": ["C", "C", "C", "C", "C", "O", "C", "O", "C", "C", "C", "C", "C", "F", "F", "F", "C", "C", "H", "H", "H", "H", "H", "H", "H", "H", "H", "H", "H", "H", "H"],
 "positions": [[1.012, 4.187, -3.528], [0.995, 3.065, -2.593], [0.977, 2.11, -1.854], [0.963, 1.014, -0.886], [0.628, 1.541, 0.51], [1.488, 2.608, 0.873], [0.83, 0.489, 1.602], [2.193, 0.133, 1.683], [-0.001, -0.738, 1.349], [-1.387, -0.666, 1.489], [-2.185, -1.766, 1.211], [-1.593, -2.954, 0.794], [-2.445, -4.16, 0.539], [-3.671, -3.827, 0.121], [-2.603, -4.9, 1.646], [-1.912, -4.963, -0.389], [-0.213, -3.041, 0.664], [0.581, -1.934, 0.939], [1.433, 5.075, -3.063], [1.614, 3.945, -4.402], [0.004, 4.423, -3.863], [2.133, 0.428, -0.853], [0.225, 0.265, -1.177], [-0.415, 1.875, 0.527], [1.564, 3.192, 0.111], [0.507, 0.948, 2.544], [2.678, 0.964, 1.686], [-1.847, 0.255, 1.823], [-3.258, -1.704, 1.316], [0.241, -3.969, 0.345], [1.655, -1.992, 0.844]],
 "forces": [[-0.009, 0.006, -0.024], [0.0, 0.011, 0.003], [0.14, -0.206, 0.124], [2.952, -1.371, -0.016], [0.276, -0.066, -0.06], [-0.036, 0.016, 0.023], [0.043, -0.004, 0.047], [-0.062, -0.026, 0.055], [-0.003, -0.032, -0.021], [0.028, 0.015, 0.009], [-0.023, -0.009, -0.006], [-0.004, -0.014, -0.001], [0.006, 0.008, -0.016], [-0.007, 0.003, -0.007], [0.001, -0.01, 0.025], [0.002, 0.006, -0.001], [0.019, -0.019, -0.002], [-0.006, 0.029, 0.006], [0.001, 0.005, 0.009], [-0.002, -0.001, -0.001], [0.005, 0.002, 0.002], [-3.503, 1.743, -0.088], [0.174, -0.086, 0.002], [-0.008, -0.021, -0.049], [0.006, -0.01, 0.001], [0.009, -0.007, -0.015], [0.019, 0.025, -0.005], [-0.003, -0.001, 0.0], [-0.001, 0.002, 0.002], [-0.01, 0.014, 0.001], [-0.001, 0.0, -0.003]]}